## Effects of one substituent (calculated, gas phase, 298.15 K, ±2 kJ/mol)

### Bond dissociation enthalpy

substituent	molecule	product	bond dissociation enthalpy (kJ/mol)
4-methoxyphenyl	C#CCC=C=CCc1ccc(OC)cc1	[CH]=C=CCC#C + [CH2]c1ccc(OC)cc1	280
formyl	C#CCC=C=CCC=O	[CH]=C=CCC#C + [CH2]C=O	302
dimethylphosphino	C#CCC=C=CCP(C)C	[CH]=C=CCC#C + [CH2]P(C)C	316
cyclopropyl	C#CCC=C=CCC1CC1	[CH]=C=CCC#C + [CH2]C1CC1	321
H	C#CCC=C=CC	[CH]=C=CCC#C + [CH3]	334
cyanomethyl	C#CCC=C=CCCC#N	[CH]=C=CCC#C + [CH2]CC#N	342

### Deprotonation enthalpy

substituent	molecule	product	deprotonation enthalpy (kJ/mol)
hydroxy	COC(CO)CO	COC(C[O-])CO	1504
cyanomethyl	COC(CO)CCC#N	COC(C[O-])CCC#N	1517
trifluoromethoxy	COC(CO)COC(F)(F)F	COC(C[O-])COC(F)(F)F	1523
difluoromethyl	COC(CO)CC(F)F	COC(C[O-])CC(F)F	1529
acetyl	COC(CO)CC(C)=O	COC(C[O-])CC(C)=O	1537
methylthio	COC(CO)CSC	COC(C[O-])CSC	1539
4-methoxyphenyl	COc1ccc(CC(CO)OC)cc1	COc1ccc(CC(C[O-])OC)cc1	1541
cyclobutyl	COC(CO)CC1CCC1	COC(C[O-])CC1CCC1	1560
H	COC(C)CO	COC(C)C[O-]	1569

### Hydrolysis of the C(=O)-N bond with O

substituent	molecule	product	reaction enthalpy (kJ/mol)
acetoxy	CC(=O)OCN(C)C(=O)CCN	CNCOC(C)=O + NCCC(=O)O	9
bromo	CN(CBr)C(=O)CCN	CNCBr + NCCC(=O)O	10
chloro	CN(CCl)C(=O)CCN	CNCCl + NCCC(=O)O	11
ethynyl	C#CCN(C)C(=O)CCN	C#CCNC + NCCC(=O)O	20
carboxy	CN(CC(=O)O)C(=O)CCN	CNCC(=O)O + NCCC(=O)O	23
methoxycarbonyl	COC(=O)CN(C)C(=O)CCN	CNCC(=O)OC + NCCC(=O)O	24
cyclopropyl	CN(CC1CC1)C(=O)CCN	CNCC1CC1 + NCCC(=O)O	25
tert-butyl	CN(CC(C)(C)C)C(=O)CCN	CNCC(C)(C)C + NCCC(=O)O	26
hydroxy	CN(CO)C(=O)CCN	CNCO + NCCC(=O)O	26
dimethylamino	CN(C)CN(C)C(=O)CCN	CNCN(C)C + NCCC(=O)O	26
amino	CN(CN)C(=O)CCN	CNCN + NCCC(=O)O	27
ethyl	CCCN(C)C(=O)CCN	CCCNC + NCCC(=O)O	28